**Conformers (calculated, gas phase, atoms numbered as in the SMILES, hydrogens last, machine-learned potential, ±0.1 kcal/mol)**

**CN[C@@]1(OC(=O)[C@@H]2CC[C@@H]3CCCCC[C@H]3C2)CCS[C@@H]1C#N**

conformer: shape, relative energy (kcal/mol)
- 1: C1-N2-C3-O4 63°; N2-C3-O4-C5 -82°; C3-O4-C5-O6 -3°; O4-C5-C7-C8 157°; C5 on C7 axial; C11 on C10 equatorial; C15 on C16 equatorial, 0.00
- 2: C1-N2-C3-O4 52°; N2-C3-O4-C5 57°; C3-O4-C5-O6 3°; O4-C5-C7-C8 -5°; C5 on C7 axial; C11 on C10 equatorial; C15 on C16 equatorial, 0.80
- 3: C1-N2-C3-O4 -71°; N2-C3-O4-C5 -71°; C3-O4-C5-O6 -8°; O4-C5-C7-C8 160°; C5 on C7 axial; C11 on C10 equatorial; C15 on C16 equatorial, 1.05
- 4: C1-N2-C3-O4 54°; N2-C3-O4-C5 55°; C3-O4-C5-O6 3°; O4-C5-C7-C8 65°; hydrogen bond N2-H···O6 2.28 Å, 2.04
- 5: C1-N2-C3-O4 53°; N2-C3-O4-C5 55°; C3-O4-C5-O6 2°; O4-C5-C7-C8 -7°; hydrogen bond N2-H···O6 2.26 Å, 3.86

**CN[C@@]1(OC(=O)[C@@H]2CC[C@H]3CCCCC[C@H]3C2)CCS[C@@H]1C#N**

- 1: C1-N2-C3-O4 51°; N2-C3-O4-C5 61°; C3-O4-C5-O6 -2°; O4-C5-C7-C8 56°; C5 on C7 equatorial; C11 on C10 equatorial; C15 on C16 axial, 0.00
- 2: C1-N2-C3-O4 53°; N2-C3-O4-C5 60°; C3-O4-C5-O6 -2°; O4-C5-C7-C8 45°; hydrogen bond N2-H···O6 2.28 Å, 1.50
- 3: C1-N2-C3-O4 65°; N2-C3-O4-C5 -82°; C3-O4-C5-O6 2°; O4-C5-C7-C8 -70°; C5 on C7 equatorial; C11 on C10 equatorial; C15 on C16 axial, 2.38
- 4: C1-N2-C3-O4 52°; N2-C3-O4-C5 55°; C3-O4-C5-O6 1°; O4-C5-C7-C8 -65°; hydrogen bond N2-H···O6 2.27 Å, 4.78